**Bonds broken and formed (calculated, gas phase, 298.15 K, bond dissociation enthalpies in kJ/mol, machine-learned potential, ±1.8 kJ/mol)**

CCC(Br)S(C)=O + hydrogen ([H][H]) → CS(=O)CBr + ethane (CC): ΔH -23.4 kJ/mol
  broken: C-C in CCC(Br)S(C)=O 375.3, H-H in hydrogen ([H][H]) 435.4
  formed: C-H in CS(=O)CBr 411.3, C-H in ethane (CC) 422.8